## Heats of reaction (computed, isolated molecules, 298.15 K, ±2 kJ/mol)

reaction: type, reaction enthalpy (kJ/mol), ΔG (kJ/mol), log10 K
- C=C(C)NC(C)=O + Br = CC(=O)NC(C)CBr: addition of hydrogen bromide to the C=C bond, -66, -21, 3.6
- C=C(C)OC + Cl = COC(C)CCl: addition of hydrogen chloride to the C=C bond, -33, 9, -1.6
- C=C(C)OC(C)=O + O = CC(=O)OC(C)(C)O: addition of water to the C=C bond, -90, -39, 6.8
- C=C(C)Oc1ccccc1 + ClCl = C=C(CCl)Oc1ccccc1 + Cl: chlorination of a saturated carbon, -108, -105, 18.3
- C=C(C)S(C)(=O)=O + Cl = CC(CCl)S(C)(=O)=O: addition of hydrogen chloride to the C=C bond, -59, -12, 2.1
- C=C(C)[N+](=O)[O-] + [H][H] = CC(C)[N+](=O)[O-]: hydrogenation of the C=C bond, -132, -96, 16.9
- C=C(C)c1ccc(C)cc1 + Cl = Cc1ccc(C(C)CCl)cc1: addition of hydrogen chloride to the C=C bond, -49, -5, 1.0
- C=C(C)c1ccc(Cl)cc1 + ClCl = C=C(CCl)c1ccc(Cl)cc1 + Cl: chlorination of a saturated carbon, -112, -109, 19.2